Computed forces (±0.009 eV/Å), one bond to hydrogen stretched or pressed. Atoms in the order of the SMILES, hydrogens last

molecule                     bond     relaxed length (Å)  length (Å)  force on H, away from its neighbour (eV/Å)  energy above the relaxed shape (eV)
[SiH3]C/C=C\c1ccco1          Si1–H11  1.477               1.921       -3.192                                      0.975
C=CCC/C(=N/O)C(C)=O          C2–H13   1.085               1.412       -4.637                                      1.026
C=C[C@H](S/C=C\[SiH3])P(C)C  C10–H23  1.092               1.005       3.675                                       0.147